Computed bonds broken and formed (gas phase, 298.15 K, bond dissociation enthalpies in kcal/mol, ±0.6 kcal/mol)

CC(C)(C)c1ccc2c(N)c[nH]c2c1 + S → CS + CC(C)c1ccc2c(N)c[nH]c2c1: ΔH 5.6 kcal/mol
  broken: C-C in CC(C)(C)c1ccc2c(N)c[nH]c2c1 75.3, S-H in S 90.9
  formed: C-S in CS 74.4, C-H in CC(C)c1ccc2c(N)c[nH]c2c1 86.2

CC(C)(C)c1ccc2c(S(C)(=O)=O)c[nH]c2c1 + BrBr → CC(C)(C)Br + CS(=O)(=O)c1c[nH]c2cc(Br)ccc12: ΔH -8.2 kcal/mol
  broken: C-C in CC(C)(C)c1ccc2c(S(C)(=O)=O)c[nH]c2c1 99.0, Br-Br in BrBr 46.0
  formed: C-Br in CC(C)(C)Br 71.1, C-Br in CS(=O)(=O)c1c[nH]c2cc(Br)ccc12 82.1